Bond dissociation enthalpy by substituent, calculated (gas phase, 298.15 K, machine-learned potential, ±2 kJ/mol):

substituent	molecule	product	bond dissociation enthalpy (kJ/mol)
vinyl	C=CC1CCN(O)C1	C=CC1C[CH]N(O)C1 + [H]	389
phenyl	ON1CCC(c2ccccc2)C1	ON1[CH]CC(c2ccccc2)C1 + [H]	391
methylthio	CSC1CCN(O)C1	CSC1C[CH]N(O)C1 + [H]	394
chloro	ON1CCC(Cl)C1	ON1[CH]CC(Cl)C1 + [H]	394
methylsulfonyl	CS(=O)(=O)C1CCN(O)C1	CS(=O)(=O)C1C[CH]N(O)C1 + [H]	404

substituent	molecule	product	bond dissociation enthalpy (kJ/mol)
isopropyl	CC(C)COP(=O)(O)OP(=O)(O)O	CC(C)COP([O])(=O)OP(=O)(O)O + [H]	502
propargyl	C#CCCOP(=O)(O)OP(=O)(O)O	C#CCCOP([O])(=O)OP(=O)(O)O + [H]	505
isopropenyl	C=C(C)COP(=O)(O)OP(=O)(O)O	C=C(C)COP([O])(=O)OP(=O)(O)O + [H]	505
chloromethyl	O=P(O)(O)OP(=O)(O)OCCCl	[O]P(=O)(OCCCl)OP(=O)(O)O + [H]	514
carbamoyl	NC(=O)COP(=O)(O)OP(=O)(O)O	NC(=O)COP([O])(=O)OP(=O)(O)O + [H]	518

substituent	molecule	product	bond dissociation enthalpy (kJ/mol)
methyl	CCNS(=O)(=O)c1cccc(O)c1	CCNS(=O)(=O)c1c[c]cc(O)c1 + [H]	473
ethyl	CCCNS(=O)(=O)c1cccc(O)c1	CCCNS(=O)(=O)c1c[c]cc(O)c1 + [H]	473
amino	NCNS(=O)(=O)c1cccc(O)c1	NCNS(=O)(=O)c1c[c]cc(O)c1 + [H]	473
H	CNS(=O)(=O)c1cccc(O)c1	CNS(=O)(=O)c1c[c]cc(O)c1 + [H]	473
bromo	O=S(=O)(NCBr)c1cccc(O)c1	O=S(=O)(NCBr)c1c[c]cc(O)c1 + [H]	474